# Isomers (computed, isolated molecules, 298.15 K)

## C9H14FNO (±0.9 kJ/mol)

| isomer | ΔH relative to the lowest isomer listed (kJ/mol) |
| --- | --- |
| C=C[C@H](F)C[C@H](C=C)NC(C)=O | 0 |
| C=C[C@H](F)C[C@@H](C=C)NC(C)=O | 3 |

## C5H5F2N (±0.8 kJ/mol)

| isomer | ΔH relative to the lowest isomer listed (kJ/mol) |
| --- | --- |
| N#C[C@H]1C[C@H]1C(F)F | 3 |
| N#C[C@H]1C[C@@H]1C(F)F | 0 |

## C19H24N2O2S (±1.4 kJ/mol)

| isomer | ΔH relative to the lowest isomer listed (kJ/mol) |
| --- | --- |
| CC(=O)[C@H]1CCN[C@H]1C(C)(C)CCC(=O)c1cccc2sncc12 | 5 |
| CC(=O)[C@H]1CCN[C@@H]1C(C)(C)CCC(=O)c1cccc2sncc12 | 0 |

## C12H18ClN3OSi (±1.2 kJ/mol)

| isomer | ΔH relative to the lowest isomer listed (kJ/mol) |
| --- | --- |
| C#CN(O)[C@H](Cl)[Si@](C)(CN(C)C)c1ccccn1 | 0 |
| C#CN(O)[C@H](Cl)[Si@@](C)(CN(C)C)c1ccccn1 | 8 |

## C3H7NSSi (±1.2 kJ/mol)

| isomer | ΔH relative to the lowest isomer listed (kJ/mol) |
| --- | --- |
| N#CCSC[SiH3] | 56 |
| [SiH3]/C=C/C=N/S | 139 |
| N#CC[SiH2]CS | 0 |
| CSC[SiH2]C#N | 1 |
| N#C[C@H](S)C[SiH3] | 55 |

## C5H5Cl (±0.7 kJ/mol)

| isomer | ΔH relative to the lowest isomer listed (kJ/mol) |
| --- | --- |
| Cl[C@@H]1[C@@H]2C=C[C@H]12 | 6 |
| Cl[C@H]1[C@@H]2C=C[C@H]12 | 0 |

## C10H17NO3 (±1 kJ/mol)

| isomer | ΔH relative to the lowest isomer listed (kJ/mol) |
| --- | --- |
| CC(=O)N[C@H]1C[C@H](C(C)(C)C)C(=O)O1 | 2 |
| CC(=O)N[C@H]1C[C@@H](C(C)(C)C)C(=O)O1 | 0 |

## C6H13N3O (±0.8 kJ/mol)

| isomer | ΔH relative to the lowest isomer listed (kJ/mol) |
| --- | --- |
| CN(C)C/C=N\CC(N)=O | 9 |
| CN(C)C/C=N/CC(N)=O | 0 |